Conformers, computed (gas phase, atoms numbered as in the SMILES, hydrogens last, from a machine-learned potential, ±0.004 eV)

**C=CCCC(=O)CCCO**

conformer	shape	energy above the lowest (eV)
1	C1-C2-C3-C4 4°; C2-C3-C4-C5 75°; C3-C4-C5-O6 17°; C4-C5-C7-C8 100°; C5-C7-C8-C9 52°; hydrogen bond O10-H···O6 2.11 Å	0.000
2	C1-C2-C3-C4 -2°; C2-C3-C4-C5 -68°; C3-C4-C5-O6 127°; C4-C5-C7-C8 104°; C5-C7-C8-C9 52°; hydrogen bond O10-H···O6 2.11 Å	0.004
3	C1-C2-C3-C4 -2°; C2-C3-C4-C5 -63°; C3-C4-C5-O6 142°; C4-C5-C7-C8 -170°; C5-C7-C8-C9 -86°; hydrogen bond O10-H···O6 2.01 Å	0.015
4	C1-C2-C3-C4 0°; C2-C3-C4-C5 -180°; C3-C4-C5-O6 7°; C4-C5-C7-C8 -169°; C5-C7-C8-C9 70°	0.019
5	C1-C2-C3-C4 118°; C2-C3-C4-C5 179°; C3-C4-C5-O6 3°; C4-C5-C7-C8 -172°; C5-C7-C8-C9 -179°	0.040

**CNc1cc2ccccc2cc1OC**

conformer	shape	energy above the lowest (eV)
1	C1-N2-C3-C4 16°; C11-C12-O13-C14 -1°	0.000
2	C1-N2-C3-C4 -16°; C11-C12-O13-C14 -92°	0.123
3	C1-N2-C3-C4 121°; C11-C12-O13-C14 107°	0.296